# Computed proton affinities of CSc1ccc(SC)[nH]1 (gas phase, 298.15 K, ±2 kJ/mol)

ion formed	atom	proton affinity (kJ/mol)
CSc1ccc([SH+]C)[nH]1	S	837